Computed proton affinities of CS(=O)(=O)C1CCO1 (gas phase, 298.15 K, machine-learned potential, ±1.9 kJ/mol):

{"ion_formed": "CS(=O)(=[OH+])C1CCO1", "atom": "O", "proton_affinity_kj_per_mol": 813}
{"ion_formed": "CS(=O)(=O)C1CC[OH+]1", "atom": "O", "proton_affinity_kj_per_mol": 799}